Bond strengths (computed, gas phase, 298.15 K, from a machine-learned potential, ±0.5 kcal/mol)

ClC1C2CCCC12

bond: radicals formed | bond dissociation enthalpy (kcal/mol)
- C-Cl: chlorine atom ([Cl]) + [CH]1C2CCCC12 | 90.4
- C-H: ClC1C2[CH]CCC12 + hydrogen atom ([H]) | 96.5
- C-H: ClC1C2C[CH]CC12 + hydrogen atom ([H]) | 97.4
- C-H: Cl[C]1C2CCCC12 + hydrogen atom ([H]) | 103.3
- C-H: ClC1[C]2CCCC21 + hydrogen atom ([H]) | 108.3

c1ccc(CC2CCCC2c2ccccc2)cc1

- C-C: benzyl radical ([CH2]c1ccccc1) + [CH]1CCCC1c1ccccc1 | 75.5
- C-H: c1ccc(CC2CCC[C]2c2ccccc2)cc1 + hydrogen atom ([H]) | 84.5
- C-H: [CH](c1ccccc1)C1CCCC1c1ccccc1 + hydrogen atom ([H]) | 89.0
- C-H: c1ccc(C[C]2CCCC2c2ccccc2)cc1 + hydrogen atom ([H]) | 94.4
- C-H: [CH]1CCC(Cc2ccccc2)C1c1ccccc1 + hydrogen atom ([H]) | 96.1
- C-H: [CH]1CC(Cc2ccccc2)C(c2ccccc2)C1 + hydrogen atom ([H]) | 96.2
- C-H: [CH]1CCC(c2ccccc2)C1Cc1ccccc1 + hydrogen atom ([H]) | 96.6
- C-C: [CH]1CCCC1Cc1ccccc1 + phenyl radical ([c]1ccccc1) | 101.0
- C-C: phenyl radical ([c]1ccccc1) + [CH2]C1CCCC1c1ccccc1 | 103.7
- C-H: [c]1ccccc1C1CCCC1Cc1ccccc1 + hydrogen atom ([H]) | 111.8
- C-H: [c]1ccccc1CC1CCCC1c1ccccc1 + hydrogen atom ([H]) | 112.1
- C-H: [c]1cccc(C2CCCC2Cc2ccccc2)c1 + hydrogen atom ([H]) | 112.4
- C-H: [c]1cccc(CC2CCCC2c2ccccc2)c1 + hydrogen atom ([H]) | 112.4
- C-H: [c]1ccc(CC2CCCC2c2ccccc2)cc1 + hydrogen atom ([H]) | 112.8
- C-H: [c]1ccc(C2CCCC2Cc2ccccc2)cc1 + hydrogen atom ([H]) | 112.9

CCc1cccc2cc(N)[nH]c12

- C-C: methyl radical ([CH3]) + [CH2]c1cccc2cc(N)[nH]c12 | 76.7
- N-H: CCc1cccc2cc([NH])[nH]c12 + hydrogen atom ([H]) | 79.2
- N-H: CCc1cccc2c1[N]C(N)=C2 + hydrogen atom ([H]) | 82.1
- C-H: C[CH]c1cccc2cc(N)[nH]c12 + hydrogen atom ([H]) | 87.0
- C-H: [CH2]Cc1cccc2cc(N)[nH]c12 + hydrogen atom ([H]) | 100.6
- C-C: ethyl radical ([CH2]C) + Nc1cc2ccc[c]c2[nH]1 | 103.2
- C-N: CCc1cccc2c[c][nH]c12 + amino radical ([NH2]) | 109.6
- C-H: CCc1c[c]cc2cc(N)[nH]c12 + hydrogen atom ([H]) | 112.7
- C-H: CCc1[c]ccc2cc(N)[nH]c12 + hydrogen atom ([H]) | 113.0
- C-H: CCc1cc[c]c2cc(N)[nH]c12 + hydrogen atom ([H]) | 113.1
- C-H: CCc1cccc2[c]c(N)[nH]c12 + hydrogen atom ([H]) | 120.1

O=CCn1cnnn1

- C-C: formyl radical ([CH]=O) + [CH2]n1cnnn1 | 75.9
- C-H: O=C[CH]n1cnnn1 + hydrogen atom ([H]) | 85.0
- C-N: [CH2]C=O + C1=NN=N[N]1 | 88.5
- C-H: O=[C]Cn1cnnn1 + hydrogen atom ([H]) | 90.6
- C-H: O=CCn1[c]nnn1 + hydrogen atom ([H]) | 121.5

CS(=O)(=O)C1(Cl)CCC1

- C-S: C[S](=O)=O + Cl[C]1CCC1 | 68.0
- C-S: methyl radical ([CH3]) + O=[S](=O)C1(Cl)CCC1 | 72.7
- C-Cl: CS(=O)(=O)[C]1CCC1 + chlorine atom ([Cl]) | 84.0
- C-H: CS(=O)(=O)C1(Cl)[CH]CC1 + hydrogen atom ([H]) | 99.5
- C-H: CS(=O)(=O)C1(Cl)C[CH]C1 + hydrogen atom ([H]) | 101.4
- C-H: [CH2]S(=O)(=O)C1(Cl)CCC1 + hydrogen atom ([H]) | 104.7

Cc1cccc(OC(F)(F)F)c1

- C-O: Cc1cccc([O])c1 + F[C](F)F | 81.1
- C-H: [CH2]c1cccc(OC(F)(F)F)c1 + hydrogen atom ([H]) | 89.8
- C-C: methyl radical ([CH3]) + FC(F)(F)Oc1c[c]ccc1 | 103.8
- C-O: Cc1c[c]ccc1 + [O]C(F)(F)F | 110.2
- C-H: Cc1c[c]cc(OC(F)(F)F)c1 + hydrogen atom ([H]) | 112.9
- C-H: Cc1[c]ccc(OC(F)(F)F)c1 + hydrogen atom ([H]) | 113.6
- C-H: Cc1[c]c(OC(F)(F)F)ccc1 + hydrogen atom ([H]) | 113.8
- C-H: Cc1cc[c]c(OC(F)(F)F)c1 + hydrogen atom ([H]) | 114.2
- C-F: Cc1cccc(O[C](F)F)c1 + fluorine atom ([F]) | 126.9

O=[N+]([O-])c1cnc([N+](=O)[O-])nc1

- C-N: O=[N+]([O-])c1cn[c]nc1 + O=[N+][O-] | 61.6
- C-N: O=[N+][O-] + O=[N+]([O-])c1nc[c]cn1 | 69.0
- C-H: O=[N+]([O-])c1[c]nc([N+](=O)[O-])nc1 + hydrogen atom ([H]) | 110.8